Tautomers (computed, gas phase, 298.15 K, ±0.3 kcal/mol)

| tautomer A | tautomer B | ΔH (A to B) (kcal/mol) | ΔG (A to B) (kcal/mol) |
| --- | --- | --- | --- |
| S=c1nno[nH]1 | Sc1nnon1 | -17.0 | -17.1 |